Calculated positions (nm) and forces (kJ/mol/nm, ±9), distorted molecules. Atoms in the order of the SMILES, hydrogens last

# NC(=O)CC(=O)OC[SiH3]

Energy above the relaxed shape: 131.9 kJ/mol

N1: at (0.1492, 0.2834, 0.0911); force (45, -128, 196)
C2: at (0.1519, 0.1758, 0.1727); force (52, 356, 4)
O3: at (0.1764, 0.1816, 0.2917); force (-18, -116, -21)
C4: at (0.1300, 0.0401, 0.1069); force (-58, 374, -469)
C5: at (0.0388, 0.0350, -0.0127); force (-949, 4157, -4778)
O6: at (0.0265, 0.1372, -0.1148); force (630, -5930, 5796)
O7: at (-0.0296, -0.0800, -0.0158); force (617, 1526, -359)
C8: at (-0.1172, -0.0963, -0.1296); force (-204, -117, -237)
Si9: at (-0.2024, -0.2632, -0.1126); force (-51, -88, -12)
H10: at (0.1142, 0.2739, -0.0026); force (-97, -87, -203)
H11: at (0.1583, 0.3737, 0.1339); force (17, -12, 27)
H12: at (0.0957, -0.0286, 0.1834); force (-99, -49, -34)
H13: at (0.2279, 0.0049, 0.0731); force (12, 16, -22)
H14: at (-0.1888, -0.0141, -0.1318); force (53, 26, 34)
H15: at (-0.0587, -0.0896, -0.2214); force (25, 34, 62)
H16: at (-0.2926, -0.2788, -0.2283); force (17, 16, 11)
H17: at (-0.2800, -0.2669, 0.0126); force (8, 5, 1)
H18: at (-0.1018, -0.3708, -0.1125); force (-1, 15, 6)

# COP(OC)OCC1CC1

Energy above the relaxed shape: 433.0 kJ/mol

C1: at (0.2867, 0.1489, -0.1540); force (-1810, -3466, -3648)
O2: at (0.1724, 0.0356, -0.1495); force (-31, 3504, -400)
P3: at (0.0244, 0.1211, -0.1493); force (1142, -4331, 1369)
O4: at (0.0330, 0.1711, 0.0172); force (4254, -3760, -4892)
C5: at (-0.0763, 0.2406, 0.0448); force (-2212, -2543, 2742)
O6: at (-0.0647, -0.0296, -0.1607); force (1917, 468, 2083)
C7: at (-0.0122, -0.1475, -0.0660); force (-3930, 7216, 5284)
C8: at (-0.1321, -0.1858, 0.0304); force (2215, 2537, 1294)
C9: at (-0.1426, -0.0979, 0.1610); force (6608, -2850, -2494)
C10: at (-0.1044, -0.2488, 0.1697); force (4760, 2662, -3161)
H11: at (0.2503, 0.2210, -0.2308); force (376, -98, 875)
H12: at (0.3683, 0.0876, -0.2065); force (-686, 1224, 1603)
H13: at (0.2843, 0.1804, -0.0551); force (983, 768, 1395)
H14: at (-0.0420, 0.2755, 0.1332); force (-193, 2638, 2928)
H15: at (-0.1454, 0.1594, 0.0781); force (-1105, 1343, -866)
H16: at (-0.0951, 0.3095, -0.0276); force (-1525, 1913, -1661)
H17: at (0.0675, -0.1101, -0.0006); force (49, -215, -747)
H18: at (0.0041, -0.2250, -0.1162); force (1927, -5652, -4727)
H19: at (-0.2195, -0.1949, -0.0262); force (-1381, -608, -265)
H20: at (-0.0640, -0.0234, 0.1881); force (-640, -801, -538)
H21: at (-0.2291, -0.0827, 0.1973); force (-5919, 1304, 2193)
H22: at (0.0100, -0.2808, 0.1742); force (-2415, 938, 322)
H23: at (-0.1648, -0.3227, 0.1990); force (-2383, -2187, 1311)

# C=C[C@@H](Cl)S/C=C/C=O

Energy above the relaxed shape: 31.4 kJ/mol

C1: at (0.0160, -0.1605, -0.2024); force (-144, 531, -1447)
C2: at (-0.0628, -0.1682, -0.0981); force (-3139, 4, 242)
C3: at (-0.0291, -0.1946, 0.0425); force (-416, -433, 795)
Cl4: at (0.1402, -0.2259, 0.0622); force (1310, -235, 265)
S5: at (-0.0866, -0.0640, 0.1534); force (-26, 758, -84)
C6: at (-0.0063, 0.0779, 0.0839); force (-290, -2494, 116)
C7: at (-0.0188, 0.2004, 0.1280); force (543, 1024, -118)
C8: at (0.0622, 0.3036, 0.0616); force (-2221, 527, 1799)
O9: at (0.0501, 0.4200, 0.0928); force (550, 397, -227)
H10: at (-0.0234, -0.1375, -0.3024); force (120, -187, 625)
H11: at (0.1207, -0.1691, -0.1931); force (923, -207, 57)
H12: at (-0.1750, -0.1548, -0.1088); force (1400, -122, -91)
H13: at (-0.0803, -0.2837, 0.0850); force (112, 538, -546)
H14: at (0.0613, 0.0529, 0.0048); force (300, 3, -430)
H15: at (-0.0828, 0.2274, 0.2085); force (-345, 307, 441)
H16: at (0.1210, 0.2692, -0.0179); force (1325, -410, -1395)

# CN(CC(F)F)C(=O)CP(C)C

Energy above the relaxed shape: 45.3 kJ/mol

C1: at (0.0367, -0.1884, 0.0937); force (114, -704, -3478)
N2: at (0.0958, -0.0982, -0.0080); force (-466, 945, 107)
C3: at (0.2292, -0.1147, -0.0557); force (623, -2775, 27)
C4: at (0.2325, -0.2044, -0.1807); force (-129, 913, -611)
F5: at (0.1770, -0.3258, -0.1563); force (25, 40, 181)
F6: at (0.3626, -0.2261, -0.2182); force (-509, 116, 198)
C7: at (0.0265, 0.0010, -0.0709); force (-1176, 374, 660)
O8: at (0.0755, 0.0718, -0.1575); force (98, -205, -28)
C9: at (-0.1187, 0.0263, -0.0216); force (1287, -300, -1133)
P10: at (-0.1200, 0.1273, 0.1278); force (917, -236, 1204)
C11: at (-0.2946, 0.1637, 0.1376); force (-1804, 325, -203)
C12: at (-0.0548, 0.2825, 0.0612); force (-1127, 1560, 643)
H13: at (-0.0179, -0.2669, 0.0344); force (236, 496, 998)
H14: at (0.1178, -0.2339, 0.1423); force (808, -555, 860)
H15: at (-0.0255, -0.1345, 0.1577); force (-848, 672, 1037)
H16: at (0.2792, -0.0254, -0.0809); force (183, 1176, -152)
H17: at (0.2891, -0.1686, 0.0189); force (-147, 202, -15)
H18: at (0.1774, -0.1572, -0.2656); force (475, -435, 538)
H19: at (-0.1672, -0.0677, -0.0074); force (-420, -643, 407)
H20: at (-0.1696, 0.0749, -0.1031); force (-147, 360, -353)
H21: at (-0.3359, 0.2053, 0.0448); force (181, -247, -113)
H22: at (-0.3566, 0.0761, 0.1646); force (505, 207, -167)
H23: at (-0.3206, 0.2398, 0.2111); force (409, -12, 300)
H24: at (0.0455, 0.2782, 0.0277); force (1030, -376, -160)
H25: at (-0.0602, 0.3651, 0.1387); force (-32, -997, -747)
H26: at (-0.1140, 0.3137, -0.0251); force (-83, 100, -2)